**Computed conformers (gas phase, atoms numbered as in the SMILES, hydrogens last, ±0.1 kcal/mol)**

**O=C(OCc1ccccc1)OC[N+](=O)[O-]**

| conformer | shape | ΔE (kcal/mol) |
| --- | --- | --- |
| 1 | O1-C2-O3-C4 -3°; C2-O3-C4-C5 -82°; O3-C4-C5-C6 104°; O1-C2-O11-C12 -6°; C2-O11-C12-N13 -78° | 0.00 |
| 2 | O1-C2-O3-C4 2°; C2-O3-C4-C5 85°; O3-C4-C5-C6 81°; O1-C2-O11-C12 6°; C2-O11-C12-N13 79° | 0.00 |
| 3 | O1-C2-O3-C4 3°; C2-O3-C4-C5 83°; O3-C4-C5-C6 80°; O1-C2-O11-C12 4°; C2-O11-C12-N13 78° | 0.01 |
| 4 | O1-C2-O3-C4 3°; C2-O3-C4-C5 -177°; O3-C4-C5-C6 119°; O1-C2-O11-C12 -6°; C2-O11-C12-N13 -78° | 0.87 |
| 5 | O1-C2-O3-C4 0°; C2-O3-C4-C5 -176°; O3-C4-C5-C6 51°; O1-C2-O11-C12 -7°; C2-O11-C12-N13 -79° | 1.07 |

**C1CC[C@H]2CSCO[C@@H]2CC1**

| conformer | shape | ΔE (kcal/mol) |
| --- | --- | --- |
| 1 | C3 on C4 equatorial; C10 on C9 equatorial | 0.00 |
| 2 | differs in other angles | 4.85 |
| 3 | differs in other angles | 4.91 |
| 4 | differs in other angles | 7.17 |

**FC(F)(F)CNc1cccc(C2CC2)c1**

| conformer | shape | ΔE (kcal/mol) |
| --- | --- | --- |
| 1 | F1-C2-C5-N6 -65°; C2-C5-N6-C7 -180°; C5-N6-C7-C8 -16°; C10-C11-C12-C13 37° | 0.00 |
| 2 | F1-C2-C5-N6 -55°; C2-C5-N6-C7 180°; C5-N6-C7-C8 -165°; C10-C11-C12-C13 -33° | 0.10 |
| 3 | F1-C2-C5-N6 -57°; C2-C5-N6-C7 -78°; C5-N6-C7-C8 164°; C10-C11-C12-C13 -57° | 0.71 |
| 4 | F1-C2-C5-N6 -176°; C2-C5-N6-C7 -78°; C5-N6-C7-C8 162°; C10-C11-C12-C13 53° | 0.86 |
| 5 | F1-C2-C5-N6 -57°; C2-C5-N6-C7 -78°; C5-N6-C7-C8 -21°; C10-C11-C12-C13 129° | 0.90 |

**CC(C)(CBr)[C@H]1CCCC[C@H]1OC(=O)c1ccsc1**

| conformer | shape | ΔE (kcal/mol) |
| --- | --- | --- |
| 1 | C1-C2-C4-Br5 64°; C1-C2-C6-C7 67°; C10-C11-O12-C13 -116°; C11-O12-C13-O14 -2°; O12-C13-C15-C16 180°; C2 on C6 equatorial; O12 on C11 axial | 0.00 |
| 2 | C1-C2-C4-Br5 -56°; C1-C2-C6-C7 -43°; C10-C11-O12-C13 -86°; C11-O12-C13-O14 -1°; O12-C13-C15-C16 178°; C2 on C6 equatorial; O12 on C11 axial | 1.15 |
| 3 | C1-C2-C4-Br5 -169°; C1-C2-C6-C7 177°; C10-C11-O12-C13 -81°; C11-O12-C13-O14 1°; O12-C13-C15-C16 3°; C2 on C6 equatorial; O12 on C11 axial | 1.98 |
| 4 | C1-C2-C4-Br5 -160°; C1-C2-C6-C7 72°; C10-C11-O12-C13 -78°; C11-O12-C13-O14 3°; O12-C13-C15-C16 -178°; C2 on C6 equatorial; O12 on C11 axial | 2.87 |
| 5 | C1-C2-C4-Br5 -64°; C1-C2-C6-C7 169°; C10-C11-O12-C13 -84°; C11-O12-C13-O14 0°; O12-C13-C15-C16 1° | 5.00 |

**CC(C)(CBr)[C@H]1CCCC[C@@H]1OC(=O)c1ccsc1**

| conformer | shape | ΔE (kcal/mol) |
| --- | --- | --- |
| 1 | C1-C2-C4-Br5 -178°; C1-C2-C6-C7 -76°; C10-C11-O12-C13 86°; C11-O12-C13-O14 1°; O12-C13-C15-C16 -180°; C2 on C6 equatorial; O12 on C11 equatorial | 0.00 |
| 2 | C1-C2-C4-Br5 56°; C1-C2-C6-C7 -84°; C10-C11-O12-C13 86°; C11-O12-C13-O14 1°; O12-C13-C15-C16 4°; C2 on C6 equatorial; O12 on C11 equatorial | 2.16 |
| 3 | C1-C2-C4-Br5 -61°; C1-C2-C6-C7 32°; C10-C11-O12-C13 85°; C11-O12-C13-O14 4°; O12-C13-C15-C16 -178°; C2 on C6 equatorial; O12 on C11 equatorial | 2.78 |
| 4 | C1-C2-C4-Br5 -53°; C1-C2-C6-C7 68°; C10-C11-O12-C13 86°; C11-O12-C13-O14 1°; O12-C13-C15-C16 -1°; C2 on C6 equatorial; O12 on C11 equatorial | 3.82 |
| 5 | C1-C2-C4-Br5 -54°; C1-C2-C6-C7 -45°; C10-C11-O12-C13 90°; C11-O12-C13-O14 1°; O12-C13-C15-C16 -179°; C2 on C6 equatorial; O12 on C11 equatorial | 4.09 |

**O=C(CO)Oc1cnno1**

| conformer | shape | ΔE (kcal/mol) |
| --- | --- | --- |
| 1 | O1-C2-C3-O4 1°; C2-C3-O4-H13 -2°; O1-C2-O5-C6 1°; C2-O5-C6-C7 1°; hydrogen bond O4-H···O1 2.15 Å | 0.00 |
| 2 | O1-C2-C3-O4 4°; C2-C3-O4-H13 -8°; O1-C2-O5-C6 3°; C2-O5-C6-C7 -109°; hydrogen bond O4-H···O1 2.16 Å | 1.91 |
| 3 | O1-C2-C3-O4 -153°; C2-C3-O4-H13 -56°; O1-C2-O5-C6 1°; C2-O5-C6-C7 -1° | 2.03 |
| 4 | O1-C2-C3-O4 1°; C2-C3-O4-H13 -178°; O1-C2-O5-C6 0°; C2-O5-C6-C7 0° | 3.14 |